Geometry and vibrations, computed (isolated molecules, Å, at the energy minimum)

NC1(N)C[C@@H](F)[C@@](O)(CCO)C1, C7H15FN2O2:

27
C7H15FN2O2
H -2.087 1.882 1.628
H 0.169 0.576 1.686
C 2.351 -2.128 0.091
H 0.097 0.870 -1.757
C -1.291 1.229 -0.157
H -2.302 -0.328 0.999
H 1.540 -2.860 0.184
H 1.640 -1.122 -1.663
H 0.802 1.844 -0.446
H -0.669 -2.005 0.514
C 0.135 1.013 -0.678
H -0.817 2.771 1.122
F -0.717 -1.673 -1.467
C -1.849 -0.204 0.017
O 2.928 -1.854 1.353
N -1.175 1.825 1.191
O 0.801 -0.102 1.384
C 0.587 -0.287 -0.015
H -2.596 -0.420 -0.744
C 1.845 -0.880 -0.620
H 2.631 -0.123 -0.597
C -0.670 -1.159 -0.169
H 2.317 -1.265 1.807
N -2.084 1.979 -1.114
H -3.030 2.110 -0.776
H 3.134 -2.590 -0.509
H -1.688 2.899 -1.263

Vibrational wavenumbers, cm⁻¹: 43, 67, 124, 163, 214, 232, 256, 265, 321, 346, 365, 390, 419, 434, 454, 479, 503, 527, 536, 623, 656, 747, 802, 823, 828, 858, 880, 913, 926, 955, 978, 993, 1029, 1048, 1079, 1089, 1125, 1150, 1162, 1181, 1202, 1228, 1268, 1274, 1286, 1314, 1329, 1362, 1372, 1385, 1396, 1407, 1458, 1470, 1474, 1481, 1500, 1524, 1644, 1662, 2998, 3048, 3059, 3071, 3091, 3105, 3114, 3121, 3135, 3479, 3486, 3542, 3569, 3576, 3782
Zero-point energy: 617 kJ/mol
Entropy at 298.15 K (vibrations below 60 cm^-1 counted as 60): 446.2 J/(mol K)
Rotational constants (GHz): 1.659, 0.639, 0.550

NC1(N)CC[C@@]2(O)SC[C@@H](S(N)(=O)=O)[C@H]12, C7H15N3O3S2:

30
C7H15N3O3S2
S 2.495 -0.107 0.891
C -2.062 -0.960 -1.224
O -2.035 -0.466 1.137
C 0.791 -0.579 1.096
N -0.824 2.012 0.195
S -0.796 -2.776 0.643
N 0.567 1.513 -1.587
H 1.580 -2.611 0.961
H -1.611 -1.597 -1.984
H 3.179 1.975 1.101
C -1.327 -1.144 0.094
C -0.034 -0.391 -0.162
H 0.734 -2.274 2.479
C -1.804 0.538 -1.512
C -0.500 0.961 -0.750
H 0.825 0.861 -2.318
H -2.627 1.149 -1.148
O 3.199 -0.350 2.110
H 0.474 -0.934 -0.964
O 2.949 -0.710 -0.327
H 0.399 0.008 1.924
H 2.089 1.775 -0.211
H -1.699 0.729 -2.579
H -1.559 1.694 0.814
H -0.011 2.221 0.764
H -2.581 -1.121 1.579
H 0.222 2.359 -2.025
H -3.121 -1.200 -1.150
C 0.735 -2.092 1.409
N 2.353 1.516 0.742

Vibrational wavenumbers, cm⁻¹: 63, 78, 121, 130, 158, 184, 199, 224, 233, 274, 305, 310, 332, 349, 366, 379, 403, 427, 440, 465, 484, 497, 542, 547, 575, 584, 647, 719, 748, 755, 807, 819, 873, 894, 914, 926, 938, 953, 976, 987, 1018, 1027, 1056, 1090, 1115, 1131, 1146, 1157, 1190, 1192, 1206, 1230, 1250, 1271, 1295, 1303, 1316, 1325, 1346, 1374, 1378, 1390, 1415, 1486, 1492, 1502, 1580, 1636, 1671, 3043, 3067, 3074, 3086, 3117, 3117, 3133, 3154, 3352, 3488, 3495, 3581, 3589, 3603, 3829
Zero-point energy: 646 kJ/mol
Entropy at 298.15 K (vibrations below 60 cm^-1 counted as 60): 498.7 J/(mol K)
Rotational constants (GHz): 0.717, 0.480, 0.350

NC1(N)CC[C@@]2(O)SC[C@H](S(N)(=O)=O)[C@@H]12, C7H15N3O3S2:

30
C7H15N3O3S2
H -0.452 -2.591 1.661
O 1.168 -1.300 -2.606
S 2.016 -0.655 -1.650
H -2.726 1.799 1.292
N 0.669 -0.219 1.898
C -1.745 1.334 1.200
H 1.661 2.332 -1.994
H -0.714 -0.573 -1.127
H 1.652 0.944 0.016
O 3.254 -0.078 -2.073
C -0.394 -0.651 1.013
C -1.285 1.281 -0.258
H -1.025 1.888 1.798
C -1.725 -0.141 1.590
H -1.794 -0.315 2.665
H 0.488 -0.531 2.843
H 1.556 -0.610 1.602
H 0.311 1.407 -2.695
S -0.394 2.765 -0.819
H 3.237 -2.149 -0.587
H 1.590 -2.250 -0.149
H -2.547 -0.665 1.101
N 2.379 -1.650 -0.393
C -0.310 0.079 -0.351
C 0.770 1.753 -1.770
H -2.907 1.746 -1.222
H -1.086 -2.395 0.175
N -0.327 -2.104 0.781
O -2.369 0.957 -1.119
C 1.050 0.591 -0.820

Vibrational wavenumbers, cm⁻¹: 56, 90, 125, 154, 187, 194, 225, 255, 262, 272, 298, 318, 339, 352, 359, 373, 392, 424, 429, 470, 482, 495, 530, 542, 563, 582, 609, 730, 742, 748, 808, 832, 862, 885, 913, 921, 933, 961, 980, 990, 1035, 1043, 1065, 1072, 1105, 1134, 1145, 1155, 1159, 1195, 1197, 1220, 1234, 1256, 1297, 1321, 1334, 1340, 1352, 1361, 1382, 1395, 1400, 1481, 1489, 1492, 1590, 1646, 1667, 3047, 3073, 3076, 3077, 3099, 3109, 3134, 3152, 3384, 3469, 3489, 3557, 3580, 3595, 3819
Zero-point energy: 645 kJ/mol
Entropy at 298.15 K (vibrations below 60 cm^-1 counted as 60): 492.8 J/(mol K)
Rotational constants (GHz): 0.719, 0.466, 0.350

NC1(N)CC[C@@]2(O)SC[C@H](S(N)(=O)=O)[C@H]12, C7H15N3O3S2:

30
C7H15N3O3S2
H 0.907 -1.004 2.149
H 2.566 0.683 1.222
H -2.652 -1.490 -1.464
C 1.579 1.387 -1.249
H 0.200 -2.306 3.049
H 1.052 1.310 1.357
C 0.188 1.974 -1.620
N 2.294 -0.893 -0.605
H -0.066 1.747 -2.653
O -2.158 -2.333 2.058
H -3.266 -0.957 0.099
H 0.131 3.049 -1.475
C -1.082 -1.157 -0.010
H 2.229 -1.168 -1.576
H -1.242 1.483 1.195
C -0.777 1.254 -0.681
O -1.547 0.040 2.275
H 2.215 2.118 -0.754
H -0.092 -0.443 -1.662
C 1.355 0.170 -0.298
H 2.095 -1.706 -0.033
S -1.248 -1.272 1.763
S -2.470 0.903 -1.246
N 0.236 -1.783 2.185
N 1.579 0.479 1.115
O -0.752 1.983 0.523
H -0.788 -2.169 -0.286
C -0.126 -0.129 -0.611
H 2.106 1.055 -2.143
C -2.464 -0.825 -0.625

Vibrational wavenumbers, cm⁻¹: 52, 68, 120, 140, 186, 204, 216, 243, 264, 298, 320, 333, 340, 357, 371, 410, 421, 453, 474, 490, 508, 535, 563, 601, 624, 670, 681, 704, 756, 783, 785, 817, 851, 860, 913, 924, 950, 957, 986, 1002, 1023, 1040, 1049, 1091, 1107, 1146, 1161, 1169, 1177, 1211, 1229, 1240, 1270, 1281, 1285, 1302, 1308, 1327, 1351, 1381, 1389, 1421, 1449, 1484, 1501, 1505, 1572, 1630, 1652, 2997, 3061, 3078, 3085, 3092, 3114, 3132, 3145, 3244, 3478, 3493, 3567, 3590, 3596, 3646
Zero-point energy: 648 kJ/mol
Entropy at 298.15 K (vibrations below 60 cm^-1 counted as 60): 488.8 J/(mol K)
Rotational constants (GHz): 0.696, 0.522, 0.380

NC1(N)CC[C@@H]2[C@@H](C1)[C@@H](CO[C@@H]1CCCOC1)CC[C@@H]2C(=O)O, C17H30N2O4:

53
C17H30N2O4
C -0.764 -1.970 2.032
H -2.202 0.999 -0.514
H 1.598 -0.759 1.567
N -1.743 -3.057 2.161
O -1.134 4.426 1.284
C 0.546 -1.970 -2.827
O 2.751 -3.997 -0.814
H 1.241 -0.287 -0.629
C 0.837 5.032 0.010
H 1.036 -2.946 2.664
H 2.510 -2.088 0.881
H -0.712 0.033 1.221
H -1.799 1.444 -2.177
H 0.262 5.645 -0.687
H -0.034 6.056 1.711
H -1.774 -3.613 1.314
H -2.027 2.653 0.949
H 0.418 -3.530 1.134
C 1.457 -2.163 -1.598
H -2.671 -2.672 2.299
C 0.940 -1.310 -0.409
H -0.199 -2.766 -2.836
H -2.221 -0.833 0.926
H 2.475 -1.842 -1.820
H -1.084 3.423 -1.212
H -1.464 -0.654 3.427
O 0.605 -4.407 -1.279
C 0.944 3.603 -0.513
N -0.652 -1.245 3.290
H -0.706 -0.464 -3.730
H -0.900 -2.383 -0.591
C 1.523 -3.625 -1.235
C -1.132 -0.937 0.947
H 1.351 3.575 -1.524
H 2.681 -4.930 -0.576
C 0.141 5.043 1.358
C 0.589 -2.628 1.722
H 1.612 3.020 0.127
H 0.579 0.182 -2.730
C 1.507 -1.671 0.974
O -0.238 1.575 -0.839
H -0.642 -1.915 4.051
C -1.129 -0.519 -1.608
C -0.416 2.935 -0.489
C -1.022 3.068 0.906
H -2.090 -0.952 -1.906
C -1.424 0.935 -1.280
C -0.596 -1.344 -0.417
C -0.159 -0.619 -2.799
H 1.827 5.481 0.103
H 1.135 -2.076 -3.738
H -0.385 2.522 1.615
H 0.755 4.517 2.102

Vibrational wavenumbers, cm⁻¹: 18, 28, 34, 48, 69, 84, 97, 122, 134, 136, 201, 219, 229, 246, 255, 264, 289, 311, 324, 334, 347, 350, 372, 383, 400, 402, 441, 447, 467, 474, 485, 512, 529, 542, 559, 579, 592, 626, 665, 704, 750, 778, 793, 829, 837, 840, 870, 876, 882, 889, 896, 917, 935, 942, 956, 979, 984, 992, 993, 1011, 1023, 1040, 1053, 1068, 1075, 1083, 1099, 1112, 1123, 1136, 1143, 1144, 1152, 1160, 1167, 1173, 1190, 1193, 1213, 1220, 1233, 1246, 1252, 1267, 1277, 1280, 1299, 1304, 1308, 1324, 1325, 1333, 1341, 1343, 1348, 1355, 1359, 1370, 1375, 1382, 1385, 1393, 1396, 1403, 1405, 1415, 1419, 1421, 1437, 1440, 1486, 1490, 1491, 1497, 1502, 1506, 1508, 1510, 1514, 1523, 1649, 1660, 1794, 2978, 2980, 2984, 2992, 3001, 3016, 3018, 3031, 3039, 3040, 3041, 3045, 3048, 3053, 3068, 3081, 3083, 3086, 3088, 3093, 3095, 3099, 3101, 3107, 3112, 3470, 3478, 3562, 3566, 3759
Zero-point energy: 1247 kJ/mol
Entropy at 298.15 K (vibrations below 60 cm^-1 counted as 60): 636.5 J/(mol K)
Rotational constants (GHz): 0.403, 0.156, 0.135

NC1(N)CC[C@@H]2[C@@H](C1)[C@H](CO[C@@H]1CCCOC1)CC[C@@H]2C(=O)O, C17H30N2O4:

53
C17H30N2O4
H 3.484 -0.231 -1.220
H 1.966 2.094 1.610
C -4.090 -1.675 -0.862
C 4.136 1.341 0.072
H -1.883 1.686 -0.576
H -4.309 0.068 2.527
H 1.728 0.545 2.402
C 2.109 1.015 1.488
H 1.422 -0.539 0.194
O 0.893 -1.644 -2.118
H 1.763 2.255 -0.908
N 4.376 1.359 2.476
H -2.288 -2.633 -0.109
C -3.253 -2.283 0.257
H -5.997 -0.655 -1.044
O -5.169 -0.195 0.729
H 2.420 -1.674 -3.780
C -0.206 0.861 0.483
H 3.384 -1.118 2.164
C 1.297 0.545 0.285
H -0.951 -0.041 -2.044
H -4.296 -2.415 -1.637
C 3.612 0.750 1.379
C -0.477 0.940 -2.025
C 1.360 -0.657 -2.630
H -0.900 1.510 -2.852
O -2.306 -0.146 0.997
C -0.947 -0.437 0.747
H -2.606 -1.749 2.251
C -3.077 -1.267 1.383
H -5.981 -1.990 0.122
H -3.550 -0.846 -1.321
C -0.803 1.620 -0.702
C 1.861 1.166 -0.993
H 5.193 1.090 -0.023
H 3.740 1.300 -2.048
H -0.422 2.644 -0.706
H 4.820 -0.869 1.441
C 3.348 0.849 -1.134
C -5.396 -1.155 -0.288
H 1.386 1.399 -3.064
N 3.827 -0.688 1.361
H 4.007 1.040 3.365
C 1.045 0.767 -2.245
H 4.266 2.367 2.463
H -0.832 -1.106 -0.112
H -0.325 1.486 1.373
O 2.261 -0.732 -3.633
C -4.435 -0.737 1.807
H -3.770 -3.154 0.671
H 4.071 2.432 0.138
H -5.002 -1.554 2.275
H -0.505 -0.942 1.618

Vibrational wavenumbers, cm⁻¹: 8, 15, 37, 56, 61, 70, 83, 115, 143, 172, 187, 208, 222, 247, 256, 260, 279, 290, 300, 310, 321, 344, 365, 383, 404, 424, 426, 437, 467, 490, 492, 514, 522, 554, 572, 594, 616, 654, 678, 722, 762, 776, 809, 826, 838, 856, 867, 872, 876, 890, 895, 905, 921, 933, 944, 965, 982, 991, 1014, 1028, 1043, 1045, 1059, 1062, 1078, 1085, 1094, 1098, 1102, 1124, 1132, 1139, 1146, 1153, 1165, 1178, 1183, 1195, 1210, 1225, 1228, 1239, 1245, 1257, 1281, 1288, 1296, 1302, 1314, 1316, 1331, 1334, 1350, 1359, 1362, 1365, 1366, 1375, 1375, 1382, 1392, 1394, 1398, 1404, 1404, 1415, 1422, 1423, 1437, 1442, 1477, 1480, 1484, 1486, 1493, 1496, 1496, 1506, 1510, 1530, 1648, 1660, 1799, 2962, 2964, 2967, 2981, 2995, 2998, 3021, 3022, 3031, 3032, 3039, 3041, 3044, 3047, 3051, 3055, 3073, 3078, 3090, 3092, 3097, 3098, 3103, 3107, 3116, 3470, 3485, 3560, 3571, 3762
Zero-point energy: 1246 kJ/mol
Entropy at 298.15 K (vibrations below 60 cm^-1 counted as 60): 641.5 J/(mol K)
Rotational constants (GHz): 0.430, 0.143, 0.122